Computed enthalpies of isomers (gas phase, 298.15 K, from a machine-learned potential, ±1.1 kJ/mol):

**C5H7BO4**

isomer: ΔH relative to the lowest isomer listed (kJ/mol)
O=C(O)/C=C/C=C/B(O)O: 0.0
O=C(O)/C=C\C=C\B(O)O: 5.5
O=C(O)/C=C/C=C\B(O)O: 7.2
O=C(O)/C=C\C=C/B(O)O: 13.6

**C7H7FN8O2**

NN(/C=N/O)/C(=N/c1nnn[nH]1)c1cocc1F: 0.0
NN(/C=N/O)/C(=N\c1nnn[nH]1)c1cocc1F: 7.9
NN(/C=N\O)/C(=N/c1nnn[nH]1)c1cocc1F: 13.4
NN(/C=N\O)/C(=N\c1nnn[nH]1)c1cocc1F: 15.9

**C12H11NO3**

COC(=O)/C=C(\O)Cc1ccc(C#N)cc1: 0.0
COC(=O)/C=C(/O)Cc1ccc(C#N)cc1: 31.0